Enthalpies of homolysis of CSN1CCC(NC(C)=O)CC1 (calculated, gas phase, 298.15 K, ±2 kJ/mol):

bond  radicals formed                               enthalpy of homolysis (kJ/mol)
C-S   methyl radical, [CH3] + CC(=O)NC1CCN([S])CC1  243
N-S   C[S] + CC(=O)NC1CC[N]CC1                      262
C-N   CSN1CC[CH]CC1 + CC([NH])=O                    405
C-N   CSN1CCC([NH])CC1 + acetyl radical, C[C]=O     406
C-C   CSN1CCC(N[C]=O)CC1 + methyl radical, [CH3]    369
C-H   [CH2]SN1CCC(NC(C)=O)CC1 + hydrogen atom, [H]  394
C-H   CSN1[CH]CC(NC(C)=O)CC1 + hydrogen atom, [H]   393
C-H   CSN1C[CH]C(NC(C)=O)CC1 + hydrogen atom, [H]   422
C-H   CSN1CC[C](NC(C)=O)CC1 + hydrogen atom, [H]    399
N-H   CSN1CCC([N]C(C)=O)CC1 + hydrogen atom, [H]    450
C-H   [CH2]C(=O)NC1CCN(SC)CC1 + hydrogen atom, [H]  416